Computed conformers of O=S(=O)(N[C@@H]1CCCc2ccccc21)c1nccc2c1NCC2 (gas phase, atoms numbered as in the SMILES, hydrogens last, from a machine-learned potential, ±0.4 kJ/mol):

| conformer | shape | relative energy (kJ/mol) |
| --- | --- | --- |
| 1 | O1-S2-N4-C5 51°; S2-N4-C5-C6 -95°; O1-S2-C15-N16 -180°; hydrogen bond N21-H···O1 2.10 Å | 0.0 |
| 2 | O1-S2-N4-C5 -179°; S2-N4-C5-C6 -91°; O1-S2-C15-N16 71°; hydrogen bond N21-H···O3 2.12 Å | 3.2 |
| 3 | O1-S2-N4-C5 49°; S2-N4-C5-C6 -97°; O1-S2-C15-N16 -174°; hydrogen bond N21-H···O1 2.11 Å | 3.6 |
| 4 | O1-S2-N4-C5 -180°; S2-N4-C5-C6 -101°; O1-S2-C15-N16 49°; hydrogen bond N21-H···O3 2.09 Å | 3.7 |
| 5 | O1-S2-N4-C5 -178°; S2-N4-C5-C6 -105°; O1-S2-C15-N16 -67°; hydrogen bond N21-H···O3 2.11 Å | 5.1 |